Geometry, computed (gas phase, Å, at the energy minimum):

O/N=C/[C@@H]1C[C@H]2CNCC[C@H]2CO1, C9H16N2O2:

29
O/N=C/[C@@H]1C[C@H]2CNCC[C@H]2CO1 C9H16N2O2
H -2.241 0.046 0.077
C 1.494 0.429 2.486
C -0.276 1.600 1.362
H 0.378 2.473 1.205
C 1.665 -0.539 1.327
C -1.052 -1.410 -0.957
H -1.297 1.965 1.485
H -1.195 -0.921 1.113
H -0.049 1.419 3.376
H -1.665 -2.291 -0.757
N 0.101 0.851 2.555
C -0.189 0.706 0.131
H 1.916 0.913 -0.225
H -2.784 1.223 -3.851
C 1.246 -0.884 -1.142
N -2.055 0.169 -2.497
H 1.078 -0.352 -2.086
C 1.217 0.102 0.014
H 1.761 -0.052 3.427
O 0.279 -1.915 -0.987
C -1.423 -0.921 -2.331
C -1.248 -0.395 0.161
O -2.317 0.385 -3.859
H -0.366 1.328 -0.751
H -1.146 -1.540 -3.182
H 2.207 -1.393 -1.203
H 1.078 -1.438 1.520
H 2.711 -0.843 1.246
H 2.174 1.285 2.343

Rotational constants (GHz): 1.574, 0.515, 0.446

O=C/C=C\[C@@H](O)C(F)(F)F, C5H5F3O2:

15
O=C/C=C\[C@@H](O)C(F)(F)F C5H5F3O2
F -2.007 1.172 -2.040
H 0.870 -0.784 -1.534
F -2.691 -0.375 -0.708
O 2.393 -0.184 -0.432
O -0.094 -0.734 -1.539
C 2.231 -0.329 0.766
F -2.214 1.580 0.067
H 0.953 -0.860 2.445
H -1.156 -0.420 1.411
H 0.193 1.143 -0.717
C -0.410 0.239 -0.580
C -1.848 0.651 -0.830
C -0.253 -0.259 0.837
C 0.927 -0.518 1.419
H 3.104 -0.322 1.436

Rotational constants (GHz): 2.637, 0.817, 0.739

CSc1cc2ccc(C#N)cc2o1, C10H7NOS:

20
CSc1cc2ccc(C#N)cc2o1 C10H7NOS
C -0.401 -0.241 0.175
C -0.968 0.163 -2.134
H 3.265 2.024 3.320
H 2.202 0.625 3.078
S 1.488 2.602 1.894
C -0.363 0.591 -0.949
N -2.778 -4.196 -1.108
H -0.957 0.780 -3.020
H -2.064 -1.437 -3.046
H 0.647 2.612 -1.125
C -2.252 -3.165 -1.057
O 0.236 0.343 1.228
C 0.376 1.752 -0.539
H -1.014 -2.107 1.075
H 3.369 1.094 1.811
C 2.700 1.454 2.587
C -1.001 -1.484 0.194
C 0.702 1.552 0.763
C -1.602 -1.888 -0.999
C -1.585 -1.075 -2.148

Rotational constants (GHz): 2.162, 0.347, 0.306

C=CC/C=C/[C@@H]1C[C@@H]1C=C, C10H14:

24
C=CC/C=C/[C@@H]1C[C@@H]1C=C C10H14
H 1.613 -2.119 -0.332
C -1.529 1.530 -3.316
C 0.930 -1.558 2.271
C -2.449 1.472 -2.355
H -0.484 1.341 -3.111
H -0.182 2.054 -0.643
H 1.811 -1.111 4.133
C 1.028 -1.632 3.599
C -2.179 1.153 -0.910
C 2.150 -1.249 0.019
H -2.640 0.192 -0.664
H 0.330 -2.216 4.181
H -3.487 1.660 -2.609
H -2.694 1.898 -0.296
H -0.635 -0.900 -0.041
H 3.162 -1.158 -0.345
C 1.346 0.005 0.223
H 0.133 -2.098 1.771
H 1.867 0.938 0.053
H -1.805 1.761 -4.335
H 2.673 -0.327 1.954
C -0.729 1.122 -0.545
C -0.084 0.032 -0.125
C 1.854 -0.790 1.421

Rotational constants (GHz): 3.067, 0.524, 0.470

C=CC/C=C/[C@@H]1C[C@H]1C=C, C10H14:

24
C=CC/C=C/[C@@H]1C[C@H]1C=C C10H14
C -2.182 0.028 -3.245
C 0.100 -0.453 0.412
H -0.219 -1.195 1.140
H 4.049 -0.162 2.594
H -1.206 0.490 -3.190
H -2.710 0.094 -4.185
H 1.713 0.610 -0.385
H -2.482 0.060 1.195
H -0.625 0.885 -1.131
H 3.358 2.120 2.973
C -2.330 0.352 0.167
H -3.697 -1.061 -2.315
C 2.462 -0.750 1.184
H 1.924 1.903 1.826
H -2.873 1.228 -0.155
C 3.170 0.222 2.087
H 3.211 -1.227 0.544
H -2.101 -1.737 -0.459
C -0.958 0.136 -0.425
C 2.798 1.482 2.305
C 1.395 -0.140 0.333
C -2.720 -0.603 -2.202
H 2.033 -1.553 1.790
C -2.111 -0.730 -0.858

Rotational constants (GHz): 3.500, 0.480, 0.467

C=CC/C=C\[C@@H]1C[C@@H]1C=C, C10H14:

24
C=CC/C=C\[C@@H]1C[C@@H]1C=C C10H14
C -1.193 -3.428 0.943
H -3.131 1.459 -0.226
H -1.614 -1.399 0.631
C 1.477 1.038 -0.528
H -2.203 -3.687 1.224
H 0.067 1.428 -2.193
C 0.522 -1.749 0.222
C 1.355 2.511 -0.756
C 1.076 -0.738 1.183
H 2.097 0.504 -1.236
H 1.171 -2.628 0.195
C -0.862 -2.180 0.615
C 1.479 0.494 0.857
H -0.459 -4.223 0.932
H -0.930 1.870 0.710
H 1.929 2.965 -1.550
H 1.130 -1.045 2.222
H 1.845 1.144 1.644
H 1.214 3.130 0.120
H -2.389 1.183 -1.896
C -1.036 1.646 -0.346
C -2.250 1.415 -0.848
H 0.500 -1.322 -0.782
C 0.204 1.614 -1.136

Rotational constants (GHz): 1.909, 0.843, 0.642